**Calculated enthalpies of homolysis (gas phase, 298.15 K, from a machine-learned potential, ±0.5 kcal/mol)**

CC(=O)NCC(=O)Nc1cccc(C(C)(C)C)c1

bond: radicals formed | enthalpy of homolysis (kcal/mol)
- C-C: C[C](C)c1cccc(NC(=O)CNC(C)=O)c1 + [CH3] | 76.2
- C-C: [CH2]NC(C)=O + CC(C)(C)c1cccc(N[C]=O)c1 | 83.6
- C-H: CC(=O)N[CH]C(=O)Nc1cccc(C(C)(C)C)c1 + [H] | 85.5
- C-N: CC(=O)NC[C]=O + CC(C)(C)c1cccc([NH])c1 | 87.6
- C-C: [CH3] + CC(C)(C)c1cccc(NC(=O)CN[C]=O)c1 | 91.2
- C-N: CC([NH])=O + [CH2]C(=O)Nc1cccc(C(C)(C)C)c1 | 94.4
- C-N: C[C]=O + CC(C)(C)c1cccc(NC(=O)C[NH])c1 | 96.3
- N-H: CC(=O)NCC(=O)[N]c1cccc(C(C)(C)C)c1 + [H] | 97.5
- C-C: CC(=O)NCC(=O)Nc1c[c]ccc1 + C[C](C)C | 98.5
- C-H: [CH2]C(=O)NCC(=O)Nc1cccc(C(C)(C)C)c1 + [H] | 98.5
- C-H: [CH2]C(C)(C)c1cccc(NC(=O)CNC(C)=O)c1 + [H] | 102.5
- N-H: CC(=O)[N]CC(=O)Nc1cccc(C(C)(C)C)c1 + [H] | 108.5
- C-H: CC(=O)NCC(=O)Nc1[c]c(C(C)(C)C)ccc1 + [H] | 111.7
- C-H: CC(=O)NCC(=O)Nc1cc[c]c(C(C)(C)C)c1 + [H] | 112.0
- C-H: CC(=O)NCC(=O)Nc1c[c]cc(C(C)(C)C)c1 + [H] | 112.4
- C-N: CC(=O)NCC([NH])=O + CC(C)(C)c1c[c]ccc1 | 113.0
- C-H: CC(=O)NCC(=O)Nc1[c]ccc(C(C)(C)C)c1 + [H] | 113.9

Nc1ccc([N+](=O)[O-])s1

- C-N: Nc1cc[c]s1 + O=[N+][O-] | 76.9
- N-H: [NH]c1ccc([N+](=O)[O-])s1 + [H] | 83.2
- C-N: [NH2] + O=[N+]([O-])c1cc[c]s1 | 107.1
- C-H: Nc1[c]cc([N+](=O)[O-])s1 + [H] | 116.8
- C-H: Nc1c[c]c([N+](=O)[O-])s1 + [H] | 118.0

Clc1n[nH]c(Cl)n1

- C-Cl: Clc1n[c][nH]n1 + [Cl] | 99.5
- C-Cl: [Cl] + Clc1n[c]n[nH]1 | 100.1
- N-H: ClC1=NC(Cl)=N[N]1 + [H] | 101.3

O=CC=Cc1ccc(C(F)(F)F)cc1

- C-H: O=[C]C=Cc1ccc(C(F)(F)F)cc1 + [H] | 90.7
- C-C: [CH]=O + [CH]=Cc1ccc(C(F)(F)F)cc1 | 97.5
- C-H: O=CC=[C]c1ccc(C(F)(F)F)cc1 + [H] | 104.7
- C-C: O=CC=Cc1cc[c]cc1 + F[C](F)F | 110.1
- C-H: O=C[C]=Cc1ccc(C(F)(F)F)cc1 + [H] | 112.6
- C-H: O=CC=Cc1[c]cc(C(F)(F)F)cc1 + [H] | 113.1
- C-H: O=CC=Cc1c[c]c(C(F)(F)F)cc1 + [H] | 114.3
- C-F: O=CC=Cc1ccc([C](F)F)cc1 + [F] | 116.2
- C-C: [CH]=CC=O + FC(F)(F)c1cc[c]cc1 | 118.2

CS(=O)(=O)c1cc(-c2ccccc2)on1

- C-S: [CH3] + O=[S](=O)c1cc(-c2ccccc2)on1 | 75.8
- C-S: C[S](=O)=O + [c]1cc(-c2ccccc2)on1 | 82.1
- C-H: [CH2]S(=O)(=O)c1cc(-c2ccccc2)on1 + [H] | 105.3
- C-H: CS(=O)(=O)c1cc(-c2[c]cccc2)on1 + [H] | 113.2
- C-H: CS(=O)(=O)c1cc(-c2cc[c]cc2)on1 + [H] | 113.3
- C-H: CS(=O)(=O)c1cc(-c2c[c]ccc2)on1 + [H] | 113.3
- C-H: CS(=O)(=O)c1[c]c(-c2ccccc2)on1 + [H] | 123.0
- C-C: CS(=O)(=O)c1c[c]on1 + [c]1ccccc1 | 127.9

CSC(C)C=O

- C-S: C[S] + C[CH]C=O | 63.5
- C-C: CS[CH]C=O + [CH3] | 73.3
- C-S: [CH3] + CC([S])C=O | 75.0
- C-C: C[CH]SC + [CH]=O | 77.3
- C-H: CS[C](C)C=O + [H] | 82.3
- C-H: CSC(C)[C]=O + [H] | 90.3
- C-H: [CH2]SC(C)C=O + [H] | 94.7
- C-H: [CH2]C(C=O)SC + [H] | 100.6

CC(C)(C)C1CC(c2ccccc2)C(=O)O1

- C-H: CC(C)(C)C1C[C](c2ccccc2)C(=O)O1 + [H] | 81.6
- C-C: C[C](C)C + O=C1O[CH]CC1c1ccccc1 | 87.2
- C-C: [CH3] + C[C](C)C1CC(c2ccccc2)C(=O)O1 | 87.8
- C-H: CC(C)(C)[C]1CC(c2ccccc2)C(=O)O1 + [H] | 96.1
- C-C: CC(C)(C)C1C[CH]C(=O)O1 + [c]1ccccc1 | 96.8
- C-H: CC(C)(C)C1[CH]C(c2ccccc2)C(=O)O1 + [H] | 98.7
- C-H: [CH2]C(C)(C)C1CC(c2ccccc2)C(=O)O1 + [H] | 102.4
- C-H: CC(C)(C)C1CC(c2[c]cccc2)C(=O)O1 + [H] | 112.1
- C-H: CC(C)(C)C1CC(c2c[c]ccc2)C(=O)O1 + [H] | 112.7
- C-H: CC(C)(C)C1CC(c2cc[c]cc2)C(=O)O1 + [H] | 113.0

BrC1C=N1

- C-Br: [Br] + [CH]1C=N1 | 73.6
- C-H: BrC1[C]=N1 + [H] | 101.2
- C-H: Br[C]1C=N1 + [H] | 102.2